Distorted molecules, calculated positions (Å) and forces (eV/Å, ±0.009). Atoms in the order of the SMILES, hydrogens last

O=C(/C=C(\O)B(O)O)Cc1ccc([N+](=O)[O-])cc1:

Energy above the relaxed shape: 0.691 eV

atom x y z Fx Fy Fz
O1 0.349 -1.661 -2.244 0.852 -0.068 -3.129
C2 0.262 -1.602 -1.055 -1.885 -0.151 2.367
C3 -1.041 -1.579 -0.415 -0.877 0.027 1.032
C4 -2.190 -1.631 -1.140 -0.377 -0.111 0.358
O5 -2.169 -1.706 -2.473 -3.014 0.014 0.234
B6 -3.690 -1.625 -0.544 2.100 0.161 1.872
O7 -3.770 -1.599 0.832 -1.931 -0.006 -0.419
O8 -4.770 -1.611 -1.304 0.297 -0.381 -4.036
C9 1.427 -1.540 -0.172 1.981 0.923 0.160
C10 1.628 -0.098 0.297 -0.310 0.020 0.568
C11 2.056 0.889 -0.601 -0.327 -0.834 -0.246
C12 2.141 2.203 -0.198 0.800 0.585 -0.704
C13 1.877 2.497 1.132 0.462 2.012 -1.679
N14 1.993 3.907 1.523 -0.281 0.693 2.851
O15 1.718 4.226 2.712 0.133 -1.063 -1.545
O16 2.384 4.723 0.728 0.244 0.224 -1.113
C17 1.485 1.581 2.025 -0.818 -0.626 1.966
C18 1.319 0.286 1.620 0.330 -1.674 -0.968
H19 -1.153 -1.546 0.681 0.224 0.035 -0.723
H20 -1.288 -1.698 -2.760 2.605 0.008 -0.822
H21 -4.739 -1.586 1.073 1.668 -0.015 -0.178
H22 -4.432 -1.691 -2.292 -1.218 0.309 2.823
H23 2.295 -1.841 -0.765 -0.024 0.018 0.113
H24 1.348 -2.205 0.669 -0.230 -0.219 0.387
H25 2.272 0.584 -1.623 0.013 0.254 0.176
H26 2.498 2.985 -0.894 -0.426 -0.545 0.660
H27 1.265 1.867 3.042 0.060 0.107 0.000
H28 1.018 -0.497 2.312 -0.051 0.301 -0.003

CC#CC[C@H](CN)[Si](C)(C)C:

Energy above the relaxed shape: 0.508 eV

atom x y z Fx Fy Fz
C1 -1.114 -3.646 1.004 0.259 -2.749 0.265
C2 -0.566 -2.399 1.311 0.221 1.215 0.035
C3 -0.130 -1.316 1.566 0.875 1.928 0.405
C4 0.417 0.048 1.818 -0.481 -0.129 0.369
C5 0.139 1.039 0.678 -1.211 -0.219 0.151
C6 -1.374 1.373 0.583 0.283 0.149 0.935
N7 -1.845 2.046 1.806 0.553 0.568 0.026
Si8 0.780 0.505 -0.981 0.921 0.732 -1.255
C9 2.427 -0.348 -0.838 -0.270 1.395 3.510
C10 1.079 2.073 -2.041 -1.665 -0.105 1.726
C11 -0.370 -0.598 -1.913 -0.575 1.079 -1.716
H12 -2.030 -3.849 1.505 -0.851 0.074 0.620
H13 -1.321 -3.832 -0.024 0.067 0.183 -0.984
H14 -0.431 -4.449 1.334 -0.192 0.224 -0.192
H15 -0.012 0.469 2.750 0.092 -0.366 -0.437
H16 1.493 0.015 1.966 0.159 -0.294 0.062
H17 0.658 1.960 0.915 0.215 0.359 0.132
H18 -1.942 0.461 0.547 -0.129 -0.530 -0.416
H19 -1.577 1.971 -0.296 -0.040 0.042 -0.444
H20 -1.445 2.987 1.816 -0.388 -0.340 0.182
H21 -2.858 2.132 1.845 0.318 -0.006 -0.201
H22 2.332 -1.231 -0.220 -0.041 -0.506 -0.079
H23 2.864 -0.559 -1.734 1.076 -0.727 -2.507
H24 3.155 0.288 -0.258 -0.649 -0.343 -0.592
H25 1.732 2.758 -1.536 0.555 0.273 0.252
H26 0.126 2.623 -2.148 0.287 -0.247 -0.187
H27 1.464 1.849 -2.991 0.509 -0.319 -1.343
H28 -0.507 -1.518 -1.406 -0.379 -0.932 0.465
H29 -1.346 -0.081 -2.095 0.564 -0.548 0.345
H30 0.016 -0.812 -2.943 -0.081 0.141 0.870

CC(=O)O[C@H]1CCC=C1c1ccc(F)cc1:

Energy above the relaxed shape: 7.999 eV

atom x y z Fx Fy Fz
C1 1.984 -1.086 2.747 3.801 -10.563 4.600
C2 1.896 -0.123 1.843 -2.168 8.180 -0.577
O3 1.751 1.085 2.183 0.759 -2.125 -1.000
O4 1.758 -0.556 0.644 -0.186 1.286 -3.081
C5 1.322 0.526 -0.312 3.445 -8.425 -6.343
C6 2.354 0.419 -1.763 2.519 -5.007 6.966
C7 1.731 -0.609 -2.613 -3.300 -0.194 -6.321
C8 0.104 -0.458 -2.321 6.052 0.332 3.421
C9 0.181 -0.060 -0.993 -6.145 2.178 -1.412
C10 -1.144 0.362 -0.387 -3.052 -3.246 -0.166
C11 -2.443 -0.314 -0.815 1.257 1.003 -1.158
C12 -3.600 -0.008 -0.057 -2.917 -8.685 -10.648
C13 -3.665 0.678 0.962 -0.480 7.412 8.704
F14 -4.833 0.961 1.630 0.274 -0.734 -0.634
C15 -2.580 1.400 1.420 3.449 -1.094 -0.785
C16 -1.272 1.110 0.782 -7.051 -1.386 -1.779
H17 1.307 -2.021 2.657 0.944 1.561 -0.867
H18 3.171 -1.652 2.652 -3.234 1.469 -0.090
H19 1.962 -1.027 3.800 -0.077 1.774 0.967
H20 1.353 1.412 0.050 -0.248 5.472 2.649
H21 3.373 -0.111 -1.200 -2.417 1.886 -1.824
H22 2.560 1.353 -2.105 0.381 2.355 -1.294
H23 1.946 -1.736 -2.767 0.350 1.954 1.308
H24 1.845 -0.246 -3.797 -0.106 -0.795 2.765
H25 -0.703 -0.750 -2.936 -0.614 -0.235 -0.262
H26 -2.613 -0.936 -1.860 0.766 1.612 3.085
H27 -4.679 -0.570 -0.465 3.201 1.745 1.279
H28 -2.577 2.016 2.316 -0.255 -0.178 -0.279
H29 -0.500 1.448 1.238 5.053 2.445 2.775